## Bonds broken and formed (calculated, isolated molecules, 298.15 K, bond dissociation enthalpies in kJ/mol, ±3 kJ/mol)

C=COC(C=CN(C)C)c1ccc(F)cc1 + O → CN(C)C=CO + C=COCc1ccc(F)cc1; broken C-C in C=COC(C=CN(C)C)c1ccc(F)cc1 373.3, O-H in O 496.4; formed C-O in CN(C)C=CO 454.3, C-H in C=COCc1ccc(F)cc1 358.1; ΔH 869.7 - 812.4 = 57.3 kJ/mol